Calculated enthalpies of homolysis of COC(=O)CC(=O)Nc1cccc(C(N)=O)c1 (gas phase, 298.15 K, from a machine-learned potential, ±0.6 kcal/mol)

bond	radicals formed	enthalpy of homolysis (kcal/mol)
C-N	COC(=O)CC([NH])=O + NC(=O)c1c[c]ccc1	114.2
C-H	COC(=O)CC(=O)Nc1[c]ccc(C(N)=O)c1 + [H]	113.7
C-H	COC(=O)CC(=O)Nc1c[c]cc(C(N)=O)c1 + [H]	112.9
C-H	COC(=O)CC(=O)Nc1cc[c]c(C(N)=O)c1 + [H]	112.1
N-H	COC(=O)CC(=O)Nc1cccc(C([NH])=O)c1 + [H]	111.3
C-H	COC(=O)CC(=O)Nc1[c]c(C(N)=O)ccc1 + [H]	110.3
C-O	C[O] + NC(=O)c1cccc(NC(=O)C[C]=O)c1	102.4
C-C	COC(=O)CC(=O)Nc1c[c]ccc1 + N[C]=O	101.3
C-H	[CH2]OC(=O)CC(=O)Nc1cccc(C(N)=O)c1 + [H]	100.2
C-N	COC(=O)CC(=O)Nc1cccc([C]=O)c1 + [NH2]	98.8
N-H	COC(=O)CC(=O)[N]c1cccc(C(N)=O)c1 + [H]	98.3
C-H	COC(=O)[CH]C(=O)Nc1cccc(C(N)=O)c1 + [H]	92.3
C-O	[CH3] + NC(=O)c1cccc(NC(=O)CC([O])=O)c1	91.0
C-C	CO[C]=O + [CH2]C(=O)Nc1cccc(C(N)=O)c1	90.9
C-N	COC(=O)C[C]=O + [NH]c1cccc(C(N)=O)c1	88.2
C-C	[CH2]C(=O)OC + NC(=O)c1cccc(N[C]=O)c1	85.4